**Deprotonation enthalpies, calculated (gas phase, 298.15 K, ±2 kJ/mol)**

CN1CC(S)CC1=O

{"ion_formed": "CN1CC([S-])CC1=O", "atom": "S", "deprotonation_enthalpy_kj_per_mol": 1432.5}
{"ion_formed": "CN1CC(S)[CH-]C1=O", "atom": "C", "deprotonation_enthalpy_kj_per_mol": 1529.7}

CN1CCCC1=O

{"ion_formed": "CN1CC[CH-]C1=O", "atom": "C", "deprotonation_enthalpy_kj_per_mol": 1574.6}

COC(=O)C1CC(=O)N(Br)C1

{"ion_formed": "COC(=O)[C-]1CC(=O)N(Br)C1", "atom": "C", "deprotonation_enthalpy_kj_per_mol": 1484.7}
{"ion_formed": "COC(=O)C1[CH-]C(=O)N(Br)C1", "atom": "C", "deprotonation_enthalpy_kj_per_mol": 1493.3}

COC(=O)C1CC(=O)N(C#N)C1

{"ion_formed": "COC(=O)[C-]1CC(=O)N(C#N)C1", "atom": "C", "deprotonation_enthalpy_kj_per_mol": 1456.9}
{"ion_formed": "COC(=O)C1[CH-]C(=O)N(C#N)C1", "atom": "C", "deprotonation_enthalpy_kj_per_mol": 1460.3}

COC(=O)C1CC(=O)N(C(=O)O)C1

{"ion_formed": "COC(=O)C1CC(=O)N(C(=O)[O-])C1", "atom": "O", "deprotonation_enthalpy_kj_per_mol": 1418.7}
{"ion_formed": "COC(=O)C1[CH-]C(=O)N(C(=O)O)C1", "atom": "C", "deprotonation_enthalpy_kj_per_mol": 1439.3}
{"ion_formed": "COC(=O)[C-]1CC(=O)N(C(=O)O)C1", "atom": "C", "deprotonation_enthalpy_kj_per_mol": 1467.8}

COC(=O)C1CC(=O)N(C(C)=O)C1

{"ion_formed": "COC(=O)C1[CH-]C(=O)N(C(C)=O)C1", "atom": "C", "deprotonation_enthalpy_kj_per_mol": 1481.9}
{"ion_formed": "COC(=O)[C-]1CC(=O)N(C(C)=O)C1", "atom": "C", "deprotonation_enthalpy_kj_per_mol": 1491.6}
{"ion_formed": "[CH2-]C(=O)N1CC(C(=O)OC)CC1=O", "atom": "C", "deprotonation_enthalpy_kj_per_mol": 1518.7}

COC(=O)C1CC(=O)N(C(C)C)C1

{"ion_formed": "COC(=O)[C-]1CC(=O)N(C(C)C)C1", "atom": "C", "deprotonation_enthalpy_kj_per_mol": 1510.9}
{"ion_formed": "COC(=O)C1[CH-]C(=O)N(C(C)C)C1", "atom": "C", "deprotonation_enthalpy_kj_per_mol": 1543.9}

COC(=O)C1CC(=O)N(C2CC2)C1

{"ion_formed": "COC(=O)[C-]1CC(=O)N(C2CC2)C1", "atom": "C", "deprotonation_enthalpy_kj_per_mol": 1510.4}
{"ion_formed": "COC(=O)C1[CH-]C(=O)N(C2CC2)C1", "atom": "C", "deprotonation_enthalpy_kj_per_mol": 1537.4}